Tautomeric equilibria, computed (gas phase, 298.15 K, machine-learned potential, ±2 kJ/mol)

{"tautomer_a": "OB(O)N=C(O)NC(F)(F)F", "tautomer_b": "O=C(NB(O)O)NC(F)(F)F", "delta_h_a_to_b_kj_per_mol": -83, "delta_g_a_to_b_kj_per_mol": -81}
{"tautomer_a": "OB(O)NC(O)=NC(F)(F)F", "tautomer_b": "O=C(NB(O)O)NC(F)(F)F", "delta_h_a_to_b_kj_per_mol": -50, "delta_g_a_to_b_kj_per_mol": -50}